Electron affinities of radicals (computed, isolated molecules, 298.15 K, ±1.9 kJ/mol)

radical: anion, electron affinity (kJ/mol)
CC(=O)C1CCN([NH])C1: CC(=O)C1CCN([NH-])C1, 49.3
[NH]c1ccc[nH]1: [NH-]c1ccc[nH]1, 90.0
COC1CC[N]1: COC1CC[N-]1, 103.4
[NH]Cc1cccs1: [NH-]Cc1cccs1, 106.9
O=C[C]1COCCCN1: O=C[C-]1COCCCN1, 130.9
N#C[C]1CCC(=O)N1: N#C[C-]1CCC(=O)N1, 140.2
NC1=CC=C[N]1: Nc1ccc[n-]1, 145.5
O=CC1COCCC[N]1: O=CC1COCCC[N-]1, 147.2
CC(=O)[C]1CCN(N)C1: CC(=O)[C-]1CCN(N)C1, 158.1
C=CCC(COC)=N[O]: C=CCC(COC)=N[O-], 180.1
N#CC1C[CH]C(=O)N1: N#CC1C[CH-]C(=O)N1, 199.1
[CH2]C(=O)C1CCN(N)C1: [CH2-]C(=O)C1CCN(N)C1, 200.0
CSCC(=O)O[CH]C=O: CSCC(=O)O[CH-]C=O, 201.8
CS[CH]C(=O)OCC=O: CS[CH-]C(=O)OCC=O, 206.7
[CH2]C(=O)OCC(=O)F: [CH2-]C(=O)OCC(=O)F, 215.8
CC([NH])(C#N)CC#N: CC([NH-])(C#N)CC#N, 220.9
CC(N)(C#N)[CH]C#N: CC(N)(C#N)[CH-]C#N, 221.8
CC(=O)O[CH]C(=O)F: CC(=O)O[CH-]C(=O)F, 224.1
O=C([CH][SiH3])SCF: O=C([CH-][SiH3])SCF, 281.2
N#CC1CCC(=O)[N]1: N#CC1CCC(=O)[N-]1, 323.5